Calculated reaction energies (gas phase, 298.15 K, machine-learned potential, ±1.8 kJ/mol)

reaction	type	heat of reaction (kJ/mol)	ΔG (kJ/mol)
O=CCCl + chlorine (ClCl) → O=CC(Cl)Cl + hydrogen chloride (Cl)	chlorination of a saturated carbon	-105.9	-102.9
O=CCCl + hydroxylamine (NO) → ON=CCCl + water (O)	oxime formation	-58.7	-51.2
O=CCCl + hydrogen cyanide (C#N) → N#CC(O)CCl	addition of hydrogen cyanide to the carbonyl group	-61.5	-12.9
O=CCCl + water (O) → O=CCO + hydrogen chloride (Cl)	exchange of chlorine for hydroxyl	8.1	13.8
O=CCCl + hydrogen ([H][H]) → OCCCl	hydrogenation of the C=O bond	-88.4	-49.3
O=CCCl + hydrogen peroxide (OO) → O=C(O)CCl + water (O)	oxidation of the C(=O)-H group with hydrogen peroxide	-362.5	-356.1
O=CCCl + methylamine (CN) → CN=CCCl + water (O)	imine formation with methylamine	-27.3	-20.7
O=CCCl + methane (C) → acetaldehyde (CC=O) + chloromethane (CCl)	exchange of groups with methane	2.0	-1.7